Geometry (calculated, isolated molecules, Å, at the energy minimum):

CC(C)(C)N1CCO[C@H](F)C1, C8H16FNO:

27
C8H16FNO
H 0.303 -2.880 -0.697
C -1.117 -0.036 -1.023
C -0.209 -1.343 0.710
H -0.927 0.710 -1.789
F -0.625 -1.603 -2.722
C -1.551 -1.306 -1.731
H -0.404 0.913 2.289
H 1.534 2.787 -0.322
H -1.220 1.859 1.037
H -1.977 0.296 -0.419
N 0.076 -0.264 -0.226
H 1.462 1.510 -1.546
C 0.656 0.957 0.382
H -1.051 -1.105 1.378
H 0.009 2.424 -1.107
H -2.509 -1.166 -2.227
H 1.893 -0.050 1.880
O -1.694 -2.387 -0.892
C -0.544 -2.592 -0.072
C 0.924 1.978 -0.721
H 2.629 0.086 0.276
C 2.001 0.592 1.008
C -0.247 1.587 1.448
H 2.507 1.499 1.337
H -0.801 -3.413 0.593
H 0.666 -1.548 1.323
H 0.215 2.496 1.833

Rotational constants (GHz): 1.911, 0.767, 0.679

CC(C)(C)N1CCO[C@H](N)C1, C8H18N2O:

29
C8H18N2O
H -0.034 4.149 1.307
H -1.853 -1.733 -0.697
H 0.711 0.227 -2.589
C 0.166 2.184 0.933
H 0.134 -2.943 0.274
H 1.235 -1.433 -2.809
H -1.199 1.281 -0.428
O -0.509 1.775 2.122
C 0.227 -1.121 -0.935
H 1.243 2.189 1.133
C 0.795 -2.450 -0.437
H -1.167 -2.078 -2.281
H -0.685 0.211 3.384
H 2.111 -0.377 -1.689
H -0.125 -1.514 1.696
H -1.530 -0.540 1.219
C -0.129 0.460 2.482
N 0.285 -0.137 0.171
H 1.764 -2.292 0.034
N -0.246 3.500 0.562
C 1.125 -0.637 -2.073
H -1.249 3.516 0.428
H 0.923 -3.127 -1.281
H 0.945 0.427 2.703
H 0.436 1.550 -1.066
H -1.620 -0.428 -1.867
C -1.191 -1.348 -1.471
C -0.440 -0.524 1.375
C -0.122 1.213 -0.198

Rotational constants (GHz): 1.900, 0.745, 0.625

CC(C)(C)N1CCO[C@H](c2ccccc2)C1, C14H21NO:

37
C14H21NO
H 0.697 -0.048 -1.033
H 1.209 -2.437 2.131
C 2.991 -0.551 -0.156
H 3.947 -1.060 -0.042
H -1.865 1.489 -4.727
H 3.196 0.721 2.281
H 0.728 0.316 3.116
O -1.730 1.046 0.974
H -1.583 1.197 2.977
H 3.963 -0.875 2.256
H 2.543 -0.611 3.250
C -3.827 -0.027 -2.421
C -1.411 1.317 -2.639
H -0.473 1.852 -2.722
N 0.970 0.136 1.040
H -0.428 -1.033 -0.079
H -4.771 -0.546 -2.331
C 2.150 -0.759 1.103
C -0.936 1.036 -0.198
C -2.195 1.114 -3.768
C -3.039 0.172 -1.291
H 2.514 -0.957 -1.046
C -1.826 0.848 -1.393
H -0.406 1.994 -0.279
H -0.415 2.191 2.073
C 3.008 -0.353 2.300
H -0.389 -0.839 2.362
C 0.128 0.124 2.230
H -4.024 0.292 -4.535
H -3.366 -0.180 -0.324
H 3.178 0.512 -0.312
H 1.200 -2.581 0.368
C 1.782 -2.242 1.225
C 0.110 -0.072 -0.118
C -3.407 0.442 -3.660
C -0.915 1.217 2.118
H 2.689 -2.845 1.269

Rotational constants (GHz): 1.078, 0.286, 0.255

CC(C)[C@H]1CN(C(=O)O)CCO1, C8H15NO3:

27
C8H15NO3
H 0.976 -1.421 0.319
H -2.096 0.729 3.298
H -0.249 -2.226 -1.914
H 1.724 0.183 0.200
N 0.918 -0.522 -1.576
H 0.601 1.945 2.169
C 0.887 -0.423 -0.126
C -1.952 0.783 2.219
C 0.528 0.918 2.533
O 2.116 -0.533 -3.517
H 3.777 0.260 -2.236
H -2.374 -1.025 -2.000
H -0.152 -1.072 -3.260
C -0.607 0.179 1.832
C -1.487 -0.497 -1.659
H -1.991 1.835 1.929
H -0.468 1.234 -0.041
H -2.772 0.265 1.731
C 2.027 -0.331 -2.325
H -1.529 0.540 -2.013
O -1.520 -0.522 -0.244
H 0.339 0.961 3.605
H 1.494 0.437 2.388
H -0.594 -0.871 2.142
C -0.431 0.195 0.321
C -0.234 -1.165 -2.181
O 3.068 0.146 -1.595

Rotational constants (GHz): 1.669, 0.584, 0.452

CC(C)[C@H]1CN(CO)CCO1, C8H17NO2:

28
C8H17NO2
C 1.106 1.012 -1.824
H -0.413 -2.223 0.624
H -1.415 0.596 0.107
C -1.237 -1.124 2.275
H -1.000 1.291 -2.115
H -1.892 -0.267 2.452
H 1.355 1.881 -2.436
H 1.392 -0.536 0.364
H -2.454 -2.152 -0.793
H 2.135 2.392 1.037
C -1.152 -1.431 0.784
H 3.468 0.627 0.605
H 0.639 0.658 1.452
H -3.257 -1.135 0.406
C -0.684 -0.219 -0.008
H -1.657 -1.976 2.809
H -0.266 -0.905 2.715
O 3.469 1.281 -0.096
H -0.263 0.110 -3.225
N 1.075 1.417 -0.426
C -2.502 -1.912 0.266
H -2.827 -2.797 0.812
C -0.261 0.487 -2.204
H 2.456 2.925 -0.630
C 2.279 2.060 0.006
C 0.679 0.303 0.422
O -0.633 -0.599 -1.376
H 1.860 0.236 -2.004

Rotational constants (GHz): 1.882, 0.680, 0.540